**Reaction enthalpies from bond strengths, calculated (isolated molecules, 298.15 K, bond dissociation enthalpies in kJ/mol, machine-learned potential, ±2 kJ/mol)**

COCC(O)c1ccco1 + N -> COCC(N)(O)c1ccco1 + [H][H]
Broken: C-H in COCC(O)c1ccco1 344.7, N-H in N 448.6
Formed: C-N in COCC(N)(O)c1ccco1 317.7, H-H in [H][H] 435.4
ΔH = 793.3 - 753.1 = 40.2 kJ/mol

c1ccc(Cc2ncc[nH]2)cc1 + Br -> BrCc1ccccc1 + c1c[nH]cn1
Broken: C-C in c1ccc(Cc2ncc[nH]2)cc1 409.6, Br-H in Br 364.7
Formed: C-Br in BrCc1ccccc1 244.8, C-H in c1c[nH]cn1 488.9
ΔH = 774.3 - 733.7 = 40.6 kJ/mol

COc1ccc(C(O)C=CC(=O)F)cc1 + [H][H] -> O=CF + C=CC(O)c1ccc(OC)cc1
Broken: C-C in COc1ccc(C(O)C=CC(=O)F)cc1 459.5, H-H in [H][H] 435.4
Formed: C-H in O=CF 423.3, C-H in C=CC(O)c1ccc(OC)cc1 465.6
ΔH = 894.9 - 888.9 = 6.0 kJ/mol

N#Cc1cc([SiH3])no1 + C -> Cc1cc([SiH3])no1 + C#N
Broken: C-C in N#Cc1cc([SiH3])no1 558.8, C-H in C 438.0
Formed: C-C in Cc1cc([SiH3])no1 468.5, C-H in C#N 528.3
ΔH = 996.8 - 996.8 = 0.0 kJ/mol